**Bond lengths and angles (computed, isolated molecules, atoms numbered as in the SMILES, hydrogens last)**

N#CC/C=C\C(=O)CC#N

bond	length (Å)
N1#C2	1.156
C2-C3	1.463
C3-C4	1.505
C4=C5	1.340
C5-C6	1.473
C6=O7	1.214
C6-C8	1.531
C8-C9	1.459
C9#N10	1.156

angle	value (degrees)
N1-C2-C3	179.1
C2-C3-C4	111.6
C3-C4-C5	125.5
C4-C5-C6	123.3
C5-C6-O7	123.4
C5-C6-C8	118.0
O7-C6-C8	118.6
C6-C8-C9	114.2
C8-C9-N10	178.2

N#CC/C=C/C(=O)CCO

bond	length (Å)
N1#C2	1.156
C2-C3	1.461
C3-C4	1.500
C4=C5	1.333
C5-C6	1.487
C6=O7	1.218
C6-C8	1.507
C8-C9	1.517
C9-O10	1.413

angle	value (degrees)
N1-C2-C3	178.2
C2-C3-C4	113.1
C3-C4-C5	125.3
C4-C5-C6	120.6
C5-C6-O7	121.7
C5-C6-C8	116.3
O7-C6-C8	122.0
C6-C8-C9	112.8
C8-C9-O10	112.0

N#CC/C=C\C(=O)CCO

bond	length (Å)
N1#C2	1.156
C2-C3	1.463
C3-C4	1.506
C4=C5	1.339
C5-C6	1.479
C6=O7	1.222
C6-C8	1.509
C8-C9	1.517
C9-O10	1.413

angle	value (degrees)
N1-C2-C3	178.8
C2-C3-C4	111.4
C3-C4-C5	125.4
C4-C5-C6	124.3
C5-C6-O7	121.8
C5-C6-C8	116.5
O7-C6-C8	121.7
C6-C8-C9	112.7
C8-C9-O10	112.0

N#CC/C=C/C(=O)CF

bond	length (Å)
N1#C2	1.155
C2-C3	1.461
C3-C4	1.499
C4=C5	1.334
C5-C6	1.483
C6=O7	1.213
C6-C8	1.516
C8-F9	1.379

angle	value (degrees)
N1-C2-C3	178.9
C2-C3-C4	113.5
C3-C4-C5	125.5
C4-C5-C6	119.1
C5-C6-O7	123.4
C5-C6-C8	118.6
O7-C6-C8	118.0
C6-C8-F9	112.3